# Enthalpies of isomers, calculated (gas phase, 298.15 K, ±1 kJ/mol)

## C9H16O3Si

isomer	ΔH relative to the lowest isomer listed (kJ/mol)
COC(=O)[C@@H](C=O)/C=C/[Si](C)(C)C	0.0
COC(=O)[C@@H](C=O)/C=C\[Si](C)(C)C	5.7

## C6H10BrNO2

isomer	ΔH relative to the lowest isomer listed (kJ/mol)
CC(=O)CCN(C=O)CBr	0.0
N[C@@H](Br)C(=O)OCC1CC1	70.8
CON1CC[C@@H](Br)CC1=O	152.6

## C11H20F3N

isomer	ΔH relative to the lowest isomer listed (kJ/mol)
C[C@@H]1CC[C@@](C(C)(C)C)(C(F)(F)F)[C@H]1N	0.0
C[C@@H]1CC[C@](C(C)(C)C)(C(F)(F)F)[C@H]1N	13.2
C[C@@H]1CC[C@](C(C)(C)C)(C(F)(F)F)[C@@H]1N	14.2
C[C@@H]1CC[C@@](C(C)(C)C)(C(F)(F)F)[C@@H]1N	31.5